**Geometry, calculated (isolated molecules, Å, at the energy minimum)**

30
C15H14O
H 0.6688 -0.4462 -1.1300
H -3.3345 0.3021 -0.7039
H 1.8173 -2.5791 -1.4352
H 2.3030 -4.7534 -0.8749
O 3.5266 -3.6590 0.3941
C -3.1358 2.4311 -0.4596
H 3.9722 -5.3171 -0.6423
C 3.0308 -1.7384 1.6245
C 1.3041 -0.8165 -0.3377
C 3.3437 -4.4424 -0.7692
H 1.3967 1.9760 1.5545
C -0.4514 1.5765 0.6858
C 1.4745 -0.0567 0.8186
C 0.8048 1.2297 1.0365
H 3.6525 -3.8990 -1.6636
C -5.2956 5.1832 -1.1215
H -2.4882 3.2430 -0.1560
C 2.3701 -0.5365 1.7865
H 3.7128 -2.1105 2.3753
C -4.3655 2.7317 -0.9264
C 1.9685 -2.0281 -0.5202
H 2.5373 0.0440 2.6845
C -2.6563 1.0737 -0.3583
H -1.2204 -0.3650 0.1202
C 2.8293 -2.4958 0.4680
H -0.7542 2.5931 0.9010
H -5.6756 6.1711 -1.2002
C -4.8571 4.0606 -1.0292
C -1.4490 0.6928 0.1204
H -5.0294 1.9354 -1.2415

Structure: C#C/C=C/C=C\C=C/c1ccc(OC)cc1

30
C15H14O
H -4.8080 -2.7129 2.7993
H -1.3314 -0.0352 3.2577
C 3.5846 1.3244 -1.7605
H -2.8532 -1.4902 -1.1955
H 3.2157 1.3509 -0.7436
C 5.6452 2.3847 -1.0031
H 7.0003 3.2892 0.5775
H -5.3009 -1.7091 4.1807
H 5.2038 1.8104 -3.0191
C -3.3384 -1.3596 0.8821
C 4.8128 1.8252 -2.0088
C -0.4353 -0.4075 -1.3043
H 0.1253 0.2987 1.3065
C 1.5172 0.2375 -2.6211
C -1.6492 -0.3477 2.2734
C -0.8412 -0.1661 1.1712
C 0.7964 0.1361 -1.3758
H -5.5511 -1.1176 2.5241
O -3.6202 -1.0825 3.2835
C 2.7533 0.7607 -2.7954
C -4.8918 -1.6924 3.1765
H -4.3020 -1.8250 0.7467
H 3.1691 0.7629 -3.7961
C 6.3706 2.8668 -0.1651
H 1.2715 0.5075 -0.4772
H 1.0071 -0.1513 -3.4952
H -0.8815 -0.7700 -2.2257
C -2.5093 -1.1666 -0.2214
C -1.2538 -0.5732 -0.1087
C -2.9058 -0.9481 2.1374

Structure: C#C/C=C/C=C\C=C\c1ccc(OC)cc1

24
C10H9ClO4
C 1.2693 -1.1786 -0.9243
H -1.7241 -2.5066 -0.0256
H -0.0724 1.3207 0.9443
H -4.1857 1.1206 2.1144
H -5.3564 0.0074 1.3660
H 5.2429 1.0175 -1.3875
O 3.3068 0.6440 -1.0413
O -2.0953 -0.2408 1.3312
C 2.2244 1.0773 -0.3382
C -3.3436 -0.2970 0.7786
Cl 4.0519 2.6471 -2.5746
C -0.9138 -1.7982 -0.1005
C 4.3419 1.5801 -1.1840
O 2.1682 2.1612 0.1766
C 0.2305 -2.0971 -0.8286
H 4.4254 2.2096 -0.3064
H 2.1582 -1.4104 -1.4891
O -3.5549 -0.6103 -0.3574
H 0.3115 -3.0545 -1.3217
C 1.1559 0.0517 -0.2816
C -4.3666 0.0955 1.7982
H -4.2752 -0.5415 2.6750
C -1.0090 -0.5633 0.5288
C 0.0100 0.3655 0.4477

Structure: CC(=O)Oc1cccc(C(=O)OCCl)c1

32
C12H17NO2
C 2.9910 -0.2404 -0.6249
C 0.1887 -2.0352 1.2102
H -0.7117 -2.3132 -0.7301
H 3.6681 -0.4331 -1.4452
H 2.2126 2.1472 1.6459
H 0.6420 -3.0260 1.1974
C 1.1901 -0.9847 0.8146
C 2.0683 -1.2088 -0.2473
H -2.6888 -3.2610 0.0896
O -2.1938 -0.2235 1.2696
H -0.3575 2.4026 -2.6038
H 0.6540 2.9897 -1.2830
H 0.5691 0.4232 2.3051
H 0.4573 1.2607 -1.5307
H -0.1679 -1.8447 2.2241
C -0.0587 2.2187 -1.5707
N -1.9280 -3.1361 0.7449
C 3.0485 0.9711 0.0572
C -1.0297 -2.0847 0.2863
C -1.7030 -0.7214 0.2850
H -3.1528 1.1988 -0.3612
H -2.5922 1.2513 -2.0511
O -1.7006 -0.1584 -0.9283
H -1.7777 3.1888 -0.6938
H -2.3441 -2.8526 1.6246
H 2.0353 -2.1545 -0.7740
H 3.7694 1.7228 -0.2318
C -1.2686 2.2236 -0.6485
C 2.1742 1.2084 1.1109
C -2.2827 1.1600 -1.0121
C 1.2499 0.2370 1.4842
H -0.9610 2.0741 0.3870

Structure: CCCOC(=O)[C@H](N)Cc1ccccc1

43
C15H20FN3O3S
O -1.7498 3.7167 0.0732
C -1.4164 -4.4088 2.3213
C -0.6697 2.0661 -1.2989
H 0.8512 -1.4480 -0.5718
H 1.2791 2.8073 0.2265
H 5.5640 1.6395 0.0714
O -2.4620 -5.0559 2.9064
H 3.6125 -0.9130 0.8171
C -3.1934 -3.0808 2.1603
F -2.5659 0.9919 -0.4160
H -0.4755 1.3570 -4.0893
C -1.3252 0.7219 -0.9441
C -0.9373 -2.2424 1.1492
H 5.4821 -0.1254 -0.0939
N 0.4109 3.2203 0.5384
S -1.5466 -0.1416 -2.5501
H -3.8538 -2.2589 1.9472
H 5.1467 0.9304 -1.4810
C -3.5313 -4.2260 2.7953
H 1.1027 0.2084 -1.0693
H -0.9638 3.4332 -2.9558
N -0.6368 -0.0912 0.0273
N 3.0348 -0.1212 0.6056
H -2.4408 2.7924 -2.2365
H -2.4411 -0.8291 0.7495
H -0.4794 -4.9350 2.3177
C -1.7930 -3.1923 1.8407
H 1.4798 -0.8687 1.7497
C 5.0368 0.8164 -0.4053
H 0.4303 3.9402 1.2385
C -1.4241 2.5415 -2.5324
H 1.3639 0.8457 1.3750
C -0.7402 3.0828 -0.1630
O 2.9135 1.9089 -0.3641
H -4.4524 -4.5886 3.2122
C -1.3979 -1.0828 0.6493
C 1.6303 -0.1274 0.9689
C 0.7503 -0.4069 -0.2490
H -2.2382 1.4416 -4.2319
H 0.1047 -2.5185 1.0604
C -1.4095 1.3884 -3.5310
H 0.3743 1.8901 -1.5584
C 3.5761 0.9215 -0.0593

Structure: CC(=O)NCCN(/C=C/c1ccoc1)[C@]1(F)SCC[C@H]1C(N)=O